Relaxed molecules, calculated positions (Å). Atoms in no particular order

Positions:
H1 -3.52 0.30 0.30
C2 -0.54 -1.35 0.41
H3 -0.37 -2.22 -0.22
H4 -2.55 -2.17 0.75
H5 3.59 0.19 -0.38
H6 -1.35 1.41 0.71
H7 -2.09 -0.88 1.85
C8 2.64 -0.31 -0.55
C9 1.40 2.20 -1.10
H10 2.36 2.69 -0.97
H11 -1.58 1.56 -1.04
H12 2.53 -0.54 -1.61
H13 -2.84 -0.56 -1.08
C14 -0.23 -0.06 -0.42
H15 0.11 -0.89 2.49
H16 2.61 -1.23 0.04
C17 -1.46 0.85 -0.22
P18 1.32 0.78 0.01
C19 0.31 -1.56 1.64
C20 -2.03 -1.22 0.81
H21 -0.17 -0.34 -1.47
H22 0.61 2.90 -0.85
O23 1.16 -2.42 1.72
O24 1.39 1.14 1.44
H25 1.29 1.89 -2.15
C26 -2.61 -0.14 -0.10

Bonds of each atom but hydrogen, with their lengths:
C2: H3 1.09, C14 1.56, C19 1.51, C20 1.55
C8: H5 1.09, H12 1.09, H16 1.09, P18 1.80
C9: H10 1.09, P18 1.80, H22 1.08, H25 1.10
C14: C2 1.56, C17 1.54, P18 1.81, H21 1.09
C17: H6 1.09, H11 1.09, C14 1.54, C26 1.52
P18: C8 1.80, C9 1.80, C14 1.81, O24 1.48
C19: C2 1.51, H15 1.10, O23 1.21
C20: C2 1.55, H4 1.08, H7 1.10, C26 1.53
O23: C19 1.21
O24: P18 1.48
C26: H1 1.09, H13 1.09, C17 1.52, C20 1.53

Double bonds: P18=O24, C19=O23

SMILES: CP(C)(=O)[C@@H]1CCC[C@@H]1C=O

Atoms in the order of the SMILES: C9, P18, C8, O24, C14, C17, C26, C20, C2, C19, O23

---

Positions:
C1 2.93 0.97 -0.03
C2 -2.73 -2.23 -0.16
H3 -1.66 -2.44 -0.26
C4 1.56 0.95 0.25
O5 -2.09 0.17 0.62
H6 -0.27 1.80 -0.47
O7 0.31 -1.24 -1.02
O8 -4.37 -0.20 -0.34
C9 0.54 1.16 -0.82
H10 0.13 0.65 1.83
C11 1.18 0.69 1.56
H12 1.88 0.28 3.55
H13 4.89 0.77 0.81
H14 -3.09 -2.49 0.84
H15 -3.11 -0.01 -2.72
H16 0.98 1.65 -1.70
H17 -3.32 -2.73 -0.92
C18 2.16 0.48 2.52
C19 -2.34 -0.11 -1.96
C20 -0.08 -0.13 -1.29
C21 3.83 0.75 1.00
S22 -2.96 -0.49 -0.31
N23 3.47 0.51 2.26
H24 3.28 1.17 -1.03
N25 -1.12 0.06 -2.24

Bonds of each atom but hydrogen, with their lengths:
C1: C4 1.40, C21 1.39, H24 1.08
C2: H3 1.09, H14 1.09, H17 1.08, S22 1.76
C4: C1 1.40, C9 1.49, C11 1.39
O5: S22 1.43
O7: C20 1.21
O8: S22 1.44
C9: C4 1.49, H6 1.09, H16 1.10, C20 1.51
C11: C4 1.39, H10 1.08, C18 1.39
C18: C11 1.39, H12 1.09, N23 1.34
C19: H15 1.09, S22 1.80, N25 1.26
C20: O7 1.21, C9 1.51, N25 1.42
C21: C1 1.39, H13 1.08, N23 1.33
S22: C2 1.76, O5 1.43, O8 1.44, C19 1.80
N23: C18 1.34, C21 1.33
N25: C19 1.26, C20 1.42

Double bonds: O5=S22, O7=C20, O8=S22, C19=N25
Aromatic bonds: C1:C4, C1:C21, C4:C11, C11:C18, C18:N23, C21:N23

C19=N25 Z: S22 and C20 on the same side

SMILES: CS(=O)(=O)/C=N\C(=O)Cc1ccncc1

Atoms in the order of the SMILES: C2, S22, O8, O5, C19, N25, C20, O7, C9, C4, C11, C18, N23, C21, C1